Conformers of NC(=O)[C@@H]1CSc2nc(C(F)(F)F)ccc21, calculated (isolated molecules, atoms numbered as in the SMILES, hydrogens last, machine-learned potential, ±0.4 kJ/mol):

{"conformer": "1", "shape": "H17-N1-C2-O3 -8°; N1-C2-C4-C5 34°; N8-C9-C10-F11 -180°", "relative_energy_kj_per_mol": 0.0}
{"conformer": "2", "shape": "H17-N1-C2-O3 8°; N1-C2-C4-C5 135°; N8-C9-C10-F11 61°", "relative_energy_kj_per_mol": 2.0}
{"conformer": "3", "shape": "H17-N1-C2-O3 -168°; N1-C2-C4-C5 -149°; N8-C9-C10-F11 -61°", "relative_energy_kj_per_mol": 6.0}
{"conformer": "4", "shape": "H17-N1-C2-O3 178°; N1-C2-C4-C5 90°; N8-C9-C10-F11 58°", "relative_energy_kj_per_mol": 7.7}
{"conformer": "5", "shape": "H17-N1-C2-O3 1°; N1-C2-C4-C5 -87°; N8-C9-C10-F11 60°", "relative_energy_kj_per_mol": 8.1}